Computed conformers (gas phase, atoms numbered as in the SMILES, hydrogens last, ±0.4 kJ/mol)

c1n[nH]c2cc3c(cc12)CCCC3

| conformer | shape | relative energy (kJ/mol) |
| --- | --- | --- |
| 1 | differs in other angles | 0.0 |
| 2 | differs in other angles | 5.8 |

c1n[nH]cc1CC1CCCCC1

| conformer | shape | relative energy (kJ/mol) |
| --- | --- | --- |
| 1 | C4-C5-C6-C7 -104°; C5-C6-C7-C8 64°; C6 on C7 equatorial | 0.0 |
| 2 | C4-C5-C6-C7 93°; C5-C6-C7-C8 62°; C6 on C7 equatorial | 1.7 |
| 3 | C4-C5-C6-C7 -114°; C5-C6-C7-C8 -172° | 25.2 |

c1n[nH]cc1C[C@@H]1CCN(CCC[C@@H]2CC[C@@H]3NCC[C@H]23)C1

| conformer | shape | relative energy (kJ/mol) |
| --- | --- | --- |
| 1 | C4-C5-C6-C7 -73°; C5-C6-C7-C8 -60°; C9-N10-C11-C12 -65°; N10-C11-C12-C13 -57°; C11-C12-C13-C14 179° | 0.0 |
| 2 | C4-C5-C6-C7 112°; C5-C6-C7-C8 -66°; C9-N10-C11-C12 175°; N10-C11-C12-C13 -175°; C11-C12-C13-C14 180° | 3.4 |
| 3 | C4-C5-C6-C7 90°; C5-C6-C7-C8 57°; C9-N10-C11-C12 67°; N10-C11-C12-C13 53°; C11-C12-C13-C14 57° | 3.8 |
| 4 | C4-C5-C6-C7 95°; C5-C6-C7-C8 179°; C9-N10-C11-C12 180°; N10-C11-C12-C13 94°; C11-C12-C13-C14 -171° | 8.0 |
| 5 | C4-C5-C6-C7 30°; C5-C6-C7-C8 179°; C9-N10-C11-C12 68°; N10-C11-C12-C13 178°; C11-C12-C13-C14 -75° | 11.7 |

c1n[nH]cc1C[C@@H]1CCN(CCC[C@@H]2CC[C@H]3NCC[C@@H]23)C1

| conformer | shape | relative energy (kJ/mol) |
| --- | --- | --- |
| 1 | C4-C5-C6-C7 99°; C5-C6-C7-C8 68°; C9-N10-C11-C12 -173°; N10-C11-C12-C13 51°; C11-C12-C13-C14 60° | 0.0 |
| 2 | C4-C5-C6-C7 113°; C5-C6-C7-C8 -65°; C9-N10-C11-C12 178°; N10-C11-C12-C13 -57°; C11-C12-C13-C14 -180° | 2.1 |
| 3 | C4-C5-C6-C7 75°; C5-C6-C7-C8 180°; C9-N10-C11-C12 -68°; N10-C11-C12-C13 -60°; C11-C12-C13-C14 179° | 3.3 |
| 4 | C4-C5-C6-C7 90°; C5-C6-C7-C8 53°; C9-N10-C11-C12 66°; N10-C11-C12-C13 51°; C11-C12-C13-C14 63° | 4.4 |
| 5 | C4-C5-C6-C7 121°; C5-C6-C7-C8 -65°; C9-N10-C11-C12 72°; N10-C11-C12-C13 75°; C11-C12-C13-C14 -65° | 8.2 |